A distorted molecule, calculated positions (Å), relaxed positions (Å), forces (kJ/mol/Å, ±0.9) and work on the way back, half of force times distance (kJ/mol). Atoms in the order of the SMILES, hydrogens last

CN(C)/C=C/OCOc1ccccc1:

29
positions, relaxed positions, forces, work
C -3.052 -1.807 -0.955 -3.052 -1.807 -0.955 -0.1 4.2 1.8 0.0
N -2.297 -1.126 -1.993 -2.297 -1.126 -1.993 -1.7 0.3 1.1 0.0
C -3.077 -0.118 -2.674 -3.077 -0.118 -2.674 -0.4 -2.0 -1.4 0.0
C -1.026 -0.725 -1.568 -1.026 -0.725 -1.568 2.0 1.9 -0.8 0.0
C -0.458 0.457 -1.839 -0.458 0.457 -1.839 0.0 -1.4 1.4 0.0
O 0.839 0.820 -1.534 0.839 0.820 -1.534 -0.5 -1.5 1.3 0.0
C 1.698 -0.195 -1.117 1.698 -0.195 -1.117 1.1 1.6 -2.7 0.0
O 1.415 -0.701 0.162 1.415 -0.701 0.162 -0.4 -0.1 2.7 0.0
C 1.720 0.087 1.242 1.720 0.087 1.242 -1.0 -3.1 -1.8 0.0
C 2.066 1.431 1.156 2.066 1.431 1.156 -0.2 -3.5 3.1 0.0
C 2.373 2.127 2.324 2.373 2.127 2.324 6.5 13.2 20.4 0.0
C 2.326 1.501 3.563 2.326 1.501 3.563 79.6 187.7 295.4 0.0
C 1.962 0.159 3.634 1.962 0.159 3.634 4.2 3.5 26.7 0.0
C 1.662 -0.549 2.481 1.662 -0.549 2.481 1.4 5.5 -6.9 0.0
H -3.929 -2.276 -1.396 -3.929 -2.276 -1.396 -0.8 -1.0 -1.1 0.0
H -3.381 -1.124 -0.161 -3.381 -1.124 -0.161 1.0 -1.3 -1.7 0.0
H -2.433 -2.581 -0.507 -2.433 -2.581 -0.507 0.4 -1.2 0.1 0.0
H -4.023 -0.555 -2.984 -4.023 -0.555 -2.984 0.9 0.6 0.1 0.0
H -3.287 0.754 -2.038 -3.287 0.754 -2.038 -0.1 0.5 0.8 0.0
H -2.546 0.222 -3.562 -2.546 0.222 -3.562 0.0 0.1 0.3 0.0
H -0.499 -1.471 -0.991 -0.499 -1.471 -0.991 0.0 -1.0 0.4 0.0
H -0.959 1.260 -2.353 -0.959 1.260 -2.353 -0.7 0.7 -1.1 0.0
H 1.620 -1.054 -1.783 1.620 -1.054 -1.783 -0.4 -0.3 0.4 0.0
H 2.698 0.236 -1.138 2.698 0.236 -1.138 -0.4 0.0 -0.2 0.0
H 2.069 1.943 0.207 2.069 1.943 0.207 0.1 1.1 -0.1 0.0
H 2.644 3.170 2.256 2.644 3.170 2.256 -0.3 1.6 -1.1 0.0
H 2.612 2.161 4.641 2.563 2.051 4.461 -89.6 -206.5 -336.8 43.9
H 1.920 -0.342 4.591 1.920 -0.342 4.591 -0.4 0.1 -2.1 0.0
H 1.390 -1.594 2.515 1.390 -1.594 2.515 -0.2 0.0 2.2 0.0

Sum of the work: 43.9 kJ/mol. Energy above the relaxed shape: 53.5 kJ/mol